Electron affinities of radicals (calculated, isolated molecules, 298.15 K, ±0.5 kcal/mol)

| radical | anion | electron affinity (kcal/mol) |
| --- | --- | --- |
| CS(=O)(=O)CC([NH])O | CS(=O)(=O)CC([NH-])O | 47.1 |
| CS(=O)(=O)[CH]C(N)O | CS(=O)(=O)[CH-]C(N)O | 56.6 |
| [CH2]S(=O)(=O)CC(N)O | [CH2-]S(=O)(=O)CC(N)O | 61.4 |
| CS(=O)(=O)CC(N)[O] | CS(=O)(=O)CC(N)[O-] | 69.6 |